## Calculated conformers (gas phase, atoms numbered as in the SMILES, hydrogens last, from a machine-learned potential, ±0.004 eV)

### CN[C@]12CCC[C@H]1[C@@H](S(=O)(=O)Nc1cccc3n[nH]nc13)OCN2

conformer: shape, relative energy (eV)
1: C1-N2-C3-C4 84°; C7-C8-S9-O10 -63°; C8-S9-N12-C13 55°; S9-N12-C13-C14 46°; N2 on C3 axial; C4 on C3 equatorial; C6 on C7 axial; S9 on C8 equatorial, 0.000
2: C1-N2-C3-C4 51°; C7-C8-S9-O10 -64°; C8-S9-N12-C13 57°; S9-N12-C13-C14 41°, 0.008
3: C1-N2-C3-C4 86°; C7-C8-S9-O10 60°; C8-S9-N12-C13 -56°; S9-N12-C13-C14 -42°; N2 on C3 axial; C4 on C3 equatorial; C6 on C7 axial; S9 on C8 equatorial, 0.065
4: C1-N2-C3-C4 83°; C7-C8-S9-O10 -60°; C8-S9-N12-C13 -97°; S9-N12-C13-C14 27°; N2 on C3 axial; C4 on C3 equatorial; C6 on C7 axial; S9 on C8 equatorial, 0.079
5: C1-N2-C3-C4 -175°; C7-C8-S9-O10 57°; C8-S9-N12-C13 55°; S9-N12-C13-C14 49°; hydrogen bond N24-H···O10 2.14 Å, 0.093

### CN[C@]12CCC[C@@H]1[C@@H](S(=O)(=O)Nc1cccc3n[nH]nc13)OCN2

1: C1-N2-C3-C4 -59°; C7-C8-S9-O10 50°; C8-S9-N12-C13 -63°; S9-N12-C13-C14 -27°, 0.000
2: C1-N2-C3-C4 -72°; C7-C8-S9-O10 56°; C8-S9-N12-C13 56°; S9-N12-C13-C14 38°; N2 on C3 axial; C4 on C3 equatorial; C6 on C7 equatorial; S9 on C8 equatorial, 0.001
3: C1-N2-C3-C4 -59°; C7-C8-S9-O10 179°; C8-S9-N12-C13 -75°; S9-N12-C13-C14 -34°, 0.003
4: C1-N2-C3-C4 159°; C7-C8-S9-O10 -74°; C8-S9-N12-C13 -69°; S9-N12-C13-C14 -55°, 0.060
5: C1-N2-C3-C4 40°; C7-C8-S9-O10 -58°; C8-S9-N12-C13 67°; S9-N12-C13-C14 52°; N2 on C3 axial; C4 on C3 equatorial; C6 on C7 equatorial; S9 on C8 equatorial, 0.072

### O=C(Cc1nnns1)OC(=O)[C@H]1CCC[C@H]2CNN[C@H]21

1: O1-C2-C3-C4 137°; C2-C3-C4-N5 -64°; O1-C2-O9-C10 138°; C2-O9-C10-O11 -6°; O9-C10-C12-C13 -168°; C10 on C12 equatorial; C17 on C16 equatorial; N19 on C20 axial, 0.000
2: O1-C2-C3-C4 -20°; C2-C3-C4-N5 -158°; O1-C2-O9-C10 -147°; C2-O9-C10-O11 8°; O9-C10-C12-C13 -169°; C10 on C12 equatorial; C17 on C16 equatorial; N19 on C20 axial, 0.054
3: O1-C2-C3-C4 16°; C2-C3-C4-N5 169°; O1-C2-O9-C10 -31°; C2-O9-C10-O11 161°; O9-C10-C12-C13 171°; C10 on C12 axial; C17 on C16 axial; N19 on C20 equatorial, 0.064
4: O1-C2-C3-C4 151°; C2-C3-C4-N5 -86°; O1-C2-O9-C10 -19°; C2-O9-C10-O11 69°; O9-C10-C12-C13 -40°; C10 on C12 equatorial; C17 on C16 equatorial; N19 on C20 axial, 0.095

### O=C(Cc1nnns1)OC(=O)[C@H]1CCC[C@H]2CNN[C@@H]21

1: O1-C2-C3-C4 39°; C2-C3-C4-N5 157°; O1-C2-O9-C10 -23°; C2-O9-C10-O11 145°; O9-C10-C12-C13 -174°; C10 on C12 equatorial; C17 on C16 equatorial; N19 on C20 equatorial, 0.000
2: O1-C2-C3-C4 11°; C2-C3-C4-N5 171°; O1-C2-O9-C10 148°; C2-O9-C10-O11 -28°; O9-C10-C12-C13 150°; C10 on C12 equatorial; C17 on C16 equatorial; N19 on C20 equatorial, 0.035
3: O1-C2-C3-C4 -142°; C2-C3-C4-N5 69°; O1-C2-O9-C10 -131°; C2-O9-C10-O11 9°; O9-C10-C12-C13 -92°; C10 on C12 equatorial; C17 on C16 equatorial; N19 on C20 equatorial, 0.075
4: O1-C2-C3-C4 -5°; C2-C3-C4-N5 -174°; O1-C2-O9-C10 -25°; C2-O9-C10-O11 -28°; O9-C10-C12-C13 71°; C10 on C12 equatorial; C17 on C16 equatorial; N19 on C20 equatorial, 0.082
5: O1-C2-C3-C4 -141°; C2-C3-C4-N5 -100°; O1-C2-O9-C10 -27°; C2-O9-C10-O11 -20°; O9-C10-C12-C13 67°; C10 on C12 equatorial; C17 on C16 equatorial; N19 on C20 equatorial, 0.161

### CC=C=CCF

1: C3-C4-C5-F6 -120°, 0.000
2: C3-C4-C5-F6 120°, 0.003

### Nc1ccc(/C=N\Cc2ccccc2)cc1

1: H17-N1-C2-C3 25°; C4-C5-C6-N7 145°; C6-N7-C8-C9 100°; N7-C8-C9-C10 6°, 0.000
2: H17-N1-C2-C3 25°; C4-C5-C6-N7 37°; C6-N7-C8-C9 -103°; N7-C8-C9-C10 -172°, 0.002
3: H17-N1-C2-C3 27°; C4-C5-C6-N7 -143°; C6-N7-C8-C9 -103°; N7-C8-C9-C10 -27°, 0.005
4: H17-N1-C2-C3 26°; C4-C5-C6-N7 -146°; C6-N7-C8-C9 147°; N7-C8-C9-C10 -149°, 0.029
5: H17-N1-C2-C3 25°; C4-C5-C6-N7 -147°; C6-N7-C8-C9 149°; N7-C8-C9-C10 -16°, 0.038